**Reaction thermochemistry (calculated, isolated molecules, 298.15 K, machine-learned potential, ±0.6 kcal/mol)**

| reaction | type | heat of reaction (kcal/mol) | ΔG (kcal/mol) |
| --- | --- | --- | --- |
| COC(C)(CC#N)OC + O = COC(C)(CC(N)=O)OC | addition of water to the C≡N bond | -17.7 | -5.8 |
| COC(C)(CC#N)OC + C = CCC#N + COC(C)OC | exchange of groups with methane | 6.1 | 3.4 |
| COC(C)(CC#N)OC + C = C#N + CCC(C)(OC)OC | exchange of groups with methane | 9.8 | 9.5 |
| COC(C)(CC#N)OC + ClCl = COC(C)(OC)C(Cl)C#N + Cl | chlorination of a saturated carbon | -22.5 | -21.7 |
| C=C(C)Cl + Cl = CC(C)(Cl)Cl | addition of hydrogen chloride to the C=C bond | -14.8 | -3.4 |
| C=C(C)Cl + C = C=CCl + CC | exchange of groups with methane | 7.5 | 6.7 |
| C=C(C)Cl + O = CC(C)(O)Cl | addition of water to the C=C bond | -16.3 | -4.8 |
| C=C(C)Cl + O = CC(Cl)CO | addition of water to the C=C bond | -9.4 | 1.8 |
| O=CCCCCCCO + NO = OCCCCCCC=NO + O | oxime formation | -10.9 | -11.1 |
| O=CCCCCCCO + C = CCCCCCC=O + CO | exchange of groups with methane | 6.8 | 3.6 |
| O=CCCCCCCO + CO = COC(O)CCCCCCO | addition of methanol to the carbonyl group | -11.0 | -0.1 |
| O=CCCCCCCO + ClCl = O=CCCCCCC(O)Cl + Cl | chlorination of a saturated carbon | -34.1 | -34.8 |